Enthalpies of homolysis (calculated, gas phase, 298.15 K, some bonds left out, machine-learned potential, ±0.5 kcal/mol)

c1cnc2nc[nH]c2c1

bond	radicals formed	enthalpy of homolysis (kcal/mol)
N-H	C1=Nc2ncccc2[N]1 + [H]	101.4
C-H	[c]1ccc2[nH]cnc2n1 + [H]	107.7
C-H	[c]1ccnc2nc[nH]c12 + [H]	112.2
C-H	[c]1cnc2nc[nH]c2c1 + [H]	113.8
C-H	[c]1nc2ncccc2[nH]1 + [H]	115.4

c1cnc2ncsc2c1

bond	radicals formed	enthalpy of homolysis (kcal/mol)
C-H	[c]1ccc2scnc2n1 + [H]	107.6
C-H	[c]1nc2ncccc2s1 + [H]	110.1
C-H	[c]1ccnc2ncsc12 + [H]	112.5
C-H	[c]1cnc2ncsc2c1 + [H]	114.0

c1cnc2nn[nH]c2c1

bond	radicals formed	enthalpy of homolysis (kcal/mol)
N-H	c1cnc2c(c1)[N]N=N2 + [H]	105.5
C-H	[c]1ccc2[nH]nnc2n1 + [H]	108.0
C-H	[c]1ccnc2nn[nH]c12 + [H]	112.8
C-H	[c]1cnc2nn[nH]c2c1 + [H]	114.0

c1cnc2nnnc(OCc3ccncc3)c2c1

bond	radicals formed	enthalpy of homolysis (kcal/mol)
C-O	[O]c1nnnc2ncccc12 + [CH2]c1ccncc1	57.9
C-H	[CH](Oc1nnnc2ncccc12)c1ccncc1 + [H]	86.8
C-C	[CH2]Oc1nnnc2ncccc12 + [c]1ccncc1	101.3
C-H	[c]1ccc2c(OCc3ccncc3)nnnc2n1 + [H]	106.9
C-H	[c]1cc(COc2nnnc3ncccc23)ccn1 + [H]	107.4
C-H	[c]1cnccc1COc1nnnc2ncccc12 + [H]	113.2
C-H	[c]1ccnc2nnnc(OCc3ccncc3)c12 + [H]	113.7
C-H	[c]1cnc2nnnc(OCc3ccncc3)c2c1 + [H]	114.0